Conformers (calculated, gas phase, atoms numbered as in the SMILES, hydrogens last, machine-learned potential, ±0.1 kcal/mol)

C#CCOCBr

conformer: shape | energy above the lowest (kcal/mol)
- 1: C2-C3-O4-C5 60°; C3-O4-C5-Br6 69° | 0.00
- 2: C2-C3-O4-C5 -173°; C3-O4-C5-Br6 -71° | 1.51
- 3: C2-C3-O4-C5 65°; C3-O4-C5-Br6 178° | 5.01
- 4: C2-C3-O4-C5 180°; C3-O4-C5-Br6 179° | 6.51

C#CCOCC#CC

- 1: C2-C3-O4-C5 65°; C3-O4-C5-C6 63° | 0.00
- 2: C2-C3-O4-C5 -179°; C3-O4-C5-C6 -66° | 1.35
- 3: C2-C3-O4-C5 179°; C3-O4-C5-C6 65° | 1.35
- 4: C2-C3-O4-C5 66°; C3-O4-C5-C6 179° | 1.46
- 5: C2-C3-O4-C5 180°; C3-O4-C5-C6 180° | 2.75

C#CCOCC#N

- 1: C2-C3-O4-C5 -62°; C3-O4-C5-C6 -65° | 0.00
- 2: C2-C3-O4-C5 -64°; C3-O4-C5-C6 -179° | 1.69
- 3: C2-C3-O4-C5 -176°; C3-O4-C5-C6 -66° | 1.79
- 4: C2-C3-O4-C5 64°; C3-O4-C5-C6 -90° | 2.36
- 5: C2-C3-O4-C5 180°; C3-O4-C5-C6 -180° | 3.45